Calculated enthalpies of isomers of C16H26O2 (gas phase, 298.15 K, from a machine-learned potential, ±0.3 kcal/mol):

| isomer | relative enthalpy (kcal/mol) |
| --- | --- |
| O=C(OC1CCCC1)[C@@H]1CC[C@@H]2CCCCC[C@@H]21 | 1.8 |
| O=C(OC1CCCC1)[C@@H]1CC[C@H]2CCCCC[C@@H]21 | 1.7 |
| O=C(OC1CCCC1)[C@@H]1CC[C@@H]2CCCCC[C@H]21 | 0.8 |
| O=C(OC1CCCC1)[C@@H]1CC[C@H]2CCCCC[C@H]21 | 0.0 |